Isomers of C9H12O4, computed (isolated molecules, 298.15 K, ±0.2 kcal/mol)

isomer	relative enthalpy (kcal/mol)
CC(=O)OCOC(=O)/C=C\C1CC1	0.0
CC(=O)OCOC(=O)/C=C/C1CC1	0.4